Reaction enthalpies from bond strengths (computed, gas phase, 298.15 K, bond dissociation enthalpies in kJ/mol, ±2 kJ/mol)

COc1ccc2nc(Br)[nH]c2c1 + C (methane) → CC (ethane) + Oc1ccc2nc(Br)[nH]c2c1; broken C-O in COc1ccc2nc(Br)[nH]c2c1 259.9, C-H in C (methane) 438.0; formed C-C in CC (ethane) 376.5, O-H in Oc1ccc2nc(Br)[nH]c2c1 354.1; ΔH 697.9 - 730.6 = -32.7 kJ/mol

CCCNC(=O)NCC=O + C (methane) → CC=O (acetaldehyde) + CCCNC(=O)NC; broken C-C in CCCNC(=O)NCC=O 326.8, C-H in C (methane) 438.0; formed C-C in CC=O (acetaldehyde) 353.0, C-H in CCCNC(=O)NC 391.5; ΔH 764.8 - 744.5 = 20.3 kJ/mol

FCOc1ccn[nH]1 + [H][H] (hydrogen) → CF (fluoromethane) + Oc1ccn[nH]1; broken C-O in FCOc1ccn[nH]1 260.8, H-H in [H][H] (hydrogen) 435.4; formed C-H in CF (fluoromethane) 422.7, O-H in Oc1ccn[nH]1 319.1; ΔH 696.2 - 741.8 = -45.6 kJ/mol

N#Cc1cc(Cc2ccccc2)n[nH]1 + CCl (chloromethane) → CCc1cc(C#N)[nH]n1 + Clc1ccccc1 (chlorobenzene); broken C-C in N#Cc1cc(Cc2ccccc2)n[nH]1 390.9, C-Cl in CCl (chloromethane) 349.7; formed C-C in CCc1cc(C#N)[nH]n1 336.3, C-Cl in Clc1ccccc1 (chlorobenzene) 405.4; ΔH 740.6 - 741.7 = -1.1 kJ/mol